## Bond dissociation enthalpies of C=CC(=O)OCC(N)=O (calculated, gas phase, 298.15 K, machine-learned potential, ±0.02 eV)

| bond | radicals formed | bond dissociation enthalpy (eV) |
| --- | --- | --- |
| N-H | C=CC(=O)OCC([NH])=O + [H] | 4.919 |
| C-H | [CH]=CC(=O)OCC(N)=O + [H] | 4.897 |
| C-H | C=[C]C(=O)OCC(N)=O + [H] | 4.861 |
| C-C | [CH]=C + NC(=O)CO[C]=O | 4.570 |
| C-N | C=CC(=O)OC[C]=O + [NH2] | 4.339 |
| C-O | C=C[C]=O + NC(=O)C[O] | 4.234 |
| C-H | C=CC(=O)O[CH]C(N)=O + [H] | 4.017 |
| C-C | [CH2]OC(=O)C=C + N[C]=O | 3.701 |
| C-O | C=CC([O])=O + [CH2]C(N)=O | 3.694 |